Conformers, calculated (isolated molecules, atoms numbered as in the SMILES, hydrogens last, from a machine-learned potential, ±0.4 kJ/mol)

Cc1ccc(N2C[C@@H]2CC(=O)O)cc1

conformer  shape                                                                            relative energy (kJ/mol)
1          C4-C5-N6-C7 -127°; C7-C8-C9-C10 -154°; C8-C9-C10-O11 -12°; C9-C10-O12-H25 179°   0.0
2          C4-C5-N6-C7 -128°; C7-C8-C9-C10 -131°; C8-C9-C10-O11 -129°; C9-C10-O12-H25 -6°   5.0
3          C4-C5-N6-C7 -130°; C7-C8-C9-C10 88°; C8-C9-C10-O11 2°; C9-C10-O12-H25 -180°      6.2
4          C4-C5-N6-C7 -123°; C7-C8-C9-C10 -146°; C8-C9-C10-O11 145°; C9-C10-O12-H25 -178°  6.5
5          C4-C5-N6-C7 -39°; C7-C8-C9-C10 -159°; C8-C9-C10-O11 -9°; C9-C10-O12-H25 179°     9.2

Cc1ccc(N2C[C@@H]2N)cc1

conformer  shape                                 relative energy (kJ/mol)
1          C4-C5-N6-C7 49°; C7-C8-N9-H20 -35°    0.0
2          C4-C5-N6-C7 163°; C7-C8-N9-H20 -151°  10.1
3          C4-C5-N6-C7 -43°; C7-C8-N9-H20 84°    13.3

Cc1ccc(N2C[C@@H]2[S@@](C)=O)cc1

conformer  shape                                 relative energy (kJ/mol)
1          C4-C5-N6-C7 56°; C7-C8-S9-C10 -127°   0.0
2          C4-C5-N6-C7 -48°; C7-C8-S9-C10 88°    7.2
3          C4-C5-N6-C7 151°; C7-C8-S9-C10 -125°  10.4
4          C4-C5-N6-C7 -23°; C7-C8-S9-C10 -143°  17.4

Cc1ccc(N2C[C@@H]2[N+](=O)[O-])cc1

conformer  shape                                relative energy (kJ/mol)
1          C4-C5-N6-C7 54°; C7-C8-N9-O10 -28°   0.0
2          C4-C5-N6-C7 -45°; C7-C8-N9-O10 -19°  6.2
3          C4-C5-N6-C7 -47°; C7-C8-N9-O10 163°  6.2
4          C4-C5-N6-C7 149°; C7-C8-N9-O10 -27°  11.5